## Bonds broken and formed (computed, isolated molecules, 298.15 K, bond dissociation enthalpies in kJ/mol, machine-learned potential, ±2 kJ/mol)

C=Cc1nc(CC)co1 + water (O) -> methanol (CO) + C=Cc1nc(C)co1
Broken: C-C in C=Cc1nc(CC)co1 330, O-H in water (O) 496
Formed: C-O in methanol (CO) 384, C-H in C=Cc1nc(C)co1 381
ΔH = 826 - 765 = 61 kJ/mol